## Conformers (calculated, isolated molecules, atoms numbered as in the SMILES, hydrogens last, machine-learned potential, ±0.1 kcal/mol)

### C=C(Cl)/C=C/[S@](C)=O

| conformer | shape | ΔE (kcal/mol) |
| --- | --- | --- |
| 1 | C1-C2-C4-C5 180°; C4-C5-S6-C7 118° | 0.00 |
| 2 | C1-C2-C4-C5 180°; C4-C5-S6-C7 -121° | 2.43 |
| 3 | C1-C2-C4-C5 -38°; C4-C5-S6-C7 117° | 3.57 |
| 4 | C1-C2-C4-C5 37°; C4-C5-S6-C7 119° | 3.76 |
| 5 | C1-C2-C4-C5 38°; C4-C5-S6-C7 -121° | 5.19 |

### C=C(Cl)/C=C\[S@](C)=O

| conformer | shape | ΔE (kcal/mol) |
| --- | --- | --- |
| 1 | C1-C2-C4-C5 -178°; C4-C5-S6-C7 -92° | 0.00 |
| 2 | C1-C2-C4-C5 -44°; C4-C5-S6-C7 -158° | 0.20 |
| 3 | C1-C2-C4-C5 42°; C4-C5-S6-C7 -115° | 0.68 |
| 4 | C1-C2-C4-C5 -47°; C4-C5-S6-C7 -75° | 1.26 |

### O=C(N[C@H]1CNCC[C@H]2N[C@H]21)c1ncnc2ccnnc12

| conformer | shape | ΔE (kcal/mol) |
| --- | --- | --- |
| 1 | O1-C2-N3-C4 4°; C2-N3-C4-C5 83°; O1-C2-C12-N13 4°; hydrogen bond N3-H···N20 1.91 Å | 0.00 |
| 2 | O1-C2-N3-C4 4°; C2-N3-C4-C5 62°; O1-C2-C12-N13 16°; hydrogen bond N3-H···N20 2.00 Å | 0.88 |
| 3 | O1-C2-N3-C4 4°; C2-N3-C4-C5 52°; O1-C2-C12-N13 -133°; hydrogen bond N3-H···N10 2.14 Å | 1.87 |
| 4 | O1-C2-N3-C4 2°; C2-N3-C4-C5 79°; O1-C2-C12-N13 14°; hydrogen bond N3-H···N20 1.95 Å | 2.42 |
| 5 | O1-C2-N3-C4 -5°; C2-N3-C4-C5 151°; O1-C2-C12-N13 -12°; hydrogen bond N3-H···N20 1.92 Å | 3.25 |